Geometry, computed (gas phase, Å, at the energy minimum)

Cc1cc(CO[C@@H]2CCSC[C@H]3CCCC[C@H]32)cnn1, C16H24N2OS:

44
Cc1cc(CO[C@@H]2CCSC[C@H]3CCCC[C@H]32)cnn1
C -1.4018 0.3377 4.6069
C -0.2668 0.7273 3.7115
C -0.4719 1.5083 2.5714
C 0.6156 1.8060 1.7804
C 0.4749 2.5683 0.4897
O -0.3280 1.8687 -0.4395
C 0.3303 0.7377 -1.0315
C 1.1264 1.2275 -2.2422
C 0.2721 1.5437 -3.4609
S -0.2774 0.0892 -4.4264
C 0.3525 -1.2878 -3.4464
C -0.3366 -1.5289 -2.1012
C 0.5261 -2.4484 -1.2344
C -0.1961 -2.8551 0.0455
C -0.6556 -1.6271 0.8228
C -1.5017 -0.7109 -0.0573
C -0.7772 -0.2709 -1.3364
C 1.8436 1.3057 2.2150
N 2.0032 0.5704 3.3099
N 0.9414 0.2739 4.0579
H -1.8863 1.2201 5.0243
H -1.0280 -0.2796 5.4182
H -2.1537 -0.2213 4.0499
H -1.4656 1.8496 2.3091
H -0.0291 3.5179 0.6656
H 1.4670 2.7836 0.0793
H 1.0290 0.3158 -0.3012
H 1.9184 0.5230 -2.4926
H 1.6339 2.1484 -1.9457
H 0.8335 2.1717 -4.1498
H -0.6139 2.0952 -3.1480
H 1.4300 -1.1864 -3.3255
H 0.2025 -2.1561 -4.0895
H -1.2696 -2.0611 -2.3168
H 1.4616 -1.9373 -0.9816
H 0.8040 -3.3338 -1.8113
H -1.0681 -3.4610 -0.2181
H 0.4507 -3.4791 0.6636
H 0.2196 -1.0908 1.2016
H -1.2305 -1.9289 1.7005
H -1.8250 0.1687 0.4971
H -2.4062 -1.2503 -0.3537
H -1.4985 0.2582 -1.9656
H 2.7513 1.4981 1.6557

Rotational constants (GHz): 0.588, 0.202, 0.175

C[C@@H](N)C(=O)NCC=O, C5H10N2O2:

19
C[C@@H](N)C(=O)NCC=O
C -1.8392 0.4299 -1.5793
C -1.6174 -0.1255 -0.1800
N -1.3159 -1.5524 -0.2611
C -0.4724 0.6456 0.4642
O -0.6234 1.7892 0.8658
N 0.7071 -0.0049 0.5233
C 1.8819 0.6545 1.0051
C 3.1011 -0.1835 0.7612
O 3.0745 -1.2702 0.2378
H -1.9799 1.5068 -1.5349
H -2.7239 -0.0195 -2.0300
H -0.9784 0.2089 -2.2104
H -2.4964 0.0999 0.4297
H -1.4727 -2.0094 0.6272
H -1.9203 -1.9989 -0.9368
H 0.7818 -0.9258 0.1173
H 2.0203 1.6268 0.5223
H 1.8233 0.8662 2.0779
H 4.0501 0.2625 1.1007

Rotational constants (GHz): 2.703, 0.954, 0.786